## Reaction thermochemistry (calculated, gas phase, 298.15 K, ±1.8 kJ/mol)

| reaction | type | ΔH (kJ/mol) |
| --- | --- | --- |
| CCOC(C)N → CCOC(C)=N + [H][H] | reverse of the hydrogenation of the C=N bond | 53.4 |